## Bonds broken and formed (computed, gas phase, 298.15 K, bond dissociation enthalpies in kJ/mol, machine-learned potential, ±2 kJ/mol)

Nc1ccccc1Br + hydrogen peroxide, OO -> water, O + ONc1ccccc1Br; broken H-N in Nc1ccccc1Br 384, O-O in hydrogen peroxide, OO 210; formed H-O in water, O 496, N-O in ONc1ccccc1Br 210; ΔH 594 - 706 = -112 kJ/mol

O=CN(CC1CCC1)CC1CO1 + chlorine, ClCl -> hydrogen chloride, Cl + O=CN(CC1CCC1)C(Cl)C1CO1; broken H-C in O=CN(CC1CCC1)CC1CO1 391, Cl-Cl in chlorine, ClCl 242; formed H-Cl in hydrogen chloride, Cl 431, C-Cl in O=CN(CC1CCC1)C(Cl)C1CO1 324; ΔH 633 - 755 = -122 kJ/mol

C=CC(OC=CCN)S(C)(=O)=O + chloromethane, CCl -> C=CC(OC=CCC)S(C)(=O)=O + NCl; broken C-N in C=CC(OC=CCN)S(C)(=O)=O 291, C-Cl in chloromethane, CCl 350; formed C-C in C=CC(OC=CCC)S(C)(=O)=O 301, N-Cl in NCl 256; ΔH 641 - 557 = 84 kJ/mol